# Proton affinities of C=C(C)C1NC1c1ccc([N+](=O)[O-])cc1 (calculated, gas phase, 298.15 K, ±0.03 eV)

ion formed: atom, proton affinity (eV)
- C=C(C)C1[NH2+]C1c1ccc([N+](=O)[O-])cc1: N, 9.365